## Computed bonds broken and formed (gas phase, 298.15 K, bond dissociation enthalpies in kJ/mol, machine-learned potential, ±2 kJ/mol)

NC(=O)N(C(=O)O)c1ccccc1 + C (methane) → CN(C(=O)O)c1ccccc1 + NC=O (formamide): ΔH 80.6 kJ/mol
  broken: N-C in NC(=O)N(C(=O)O)c1ccccc1 366.6, C-H in C (methane) 438.0
  formed: N-C in CN(C(=O)O)c1ccccc1 331.4, C-H in NC=O (formamide) 392.6

Nc1ccc(N(CO)C(=O)O)cc1 + C (methane) → CN(CO)C(=O)O + Nc1ccccc1 (aniline): ΔH 25.5 kJ/mol
  broken: N-C in Nc1ccc(N(CO)C(=O)O)cc1 447.7, C-H in C (methane) 438.0
  formed: N-C in CN(CO)C(=O)O 384.7, C-H in Nc1ccccc1 (aniline) 475.5

O=C(O)N(Br)c1ccc(C(F)(F)F)cc1 + C (methane) → Cc1ccc(C(F)(F)F)cc1 + O=C(O)NBr: ΔH -12.6 kJ/mol
  broken: C-N in O=C(O)N(Br)c1ccc(C(F)(F)F)cc1 395.2, C-H in C (methane) 438.0
  formed: C-C in Cc1ccc(C(F)(F)F)cc1 434.9, N-H in O=C(O)NBr 410.9

O=C(O)N(CCO)c1ccc(F)cc1 + O (water) → O=C(O)O + OCCNc1ccc(F)cc1: ΔH 24.8 kJ/mol
  broken: C-N in O=C(O)N(CCO)c1ccc(F)cc1 353.5, O-H in O (water) 496.4
  formed: C-O in O=C(O)O 465.2, N-H in OCCNc1ccc(F)cc1 359.9

O=C(O)N(CF)B(O)O + O (water) → O=C(O)N(O)B(O)O + CF (fluoromethane): ΔH 211.9 kJ/mol
  broken: N-C in O=C(O)N(CF)B(O)O 443.7, O-H in O (water) 496.4
  formed: N-O in O=C(O)N(O)B(O)O 305.5, C-H in CF (fluoromethane) 422.7